# Reaction enthalpies from bond strengths (calculated, gas phase, 298.15 K, bond dissociation enthalpies in kJ/mol, ±3 kJ/mol)

CP(C)c1nnc(C(=O)OC2CC2Br)c2ccccc12 + methane, C -> CC1CC1Br + CP(C)c1nnc(C(=O)O)c2ccccc12: ΔH -52.1 kJ/mol
  broken: C-O in CP(C)c1nnc(C(=O)OC2CC2Br)c2ccccc12 396.0, C-H in methane, C 438.0
  formed: C-C in CC1CC1Br 409.6, O-H in CP(C)c1nnc(C(=O)O)c2ccccc12 476.5